## Electron affinities of radicals, calculated (gas phase, 298.15 K, machine-learned potential, ±0.02 eV)

radical: anion, electron affinity (eV)
O=C1OC(C2CC2)C[C]1O: O=C1OC(C2CC2)C[C-]1O, 1.291
[O]CCC1CSCS1: [O-]CCC1CSCS1, 2.295
[CH2]C(=O)c1cc(C)cc(C(C)c2cnnnc2)c1: [CH2-]C(=O)c1cc(C)cc(C(C)c2cnnnc2)c1, 2.375
[CH2]C(=O)Oc1ccc(C(F)(F)F)cc1: [CH2-]C(=O)Oc1ccc(C(F)(F)F)cc1, 2.511
[O]C1CC(C2CC2)OC1=O: O=C1OC(C2CC2)CC1[O-], 2.636
COCCC(=O)C([O])CCl: COCCC(=O)C([O-])CCl, 2.722
COC[CH]C(=O)C(O)CCl: COC[CH-]C(=O)C(O)CCl, 2.769
COCC(C)(CSC)C1=CN=N[N]1: COCC(C)(CSC)c1cnn[n-]1, 3.389
[O]P(=O)(O)OCC(=O)O: O=C(O)COP(=O)([O-])O, 5.136